Geometry, calculated (isolated molecules, Å, at the energy minimum)

**CS(=O)(=O)CC=C=Cc1ccc(C(F)(F)F)cc1, C12H11F3O2S**

Rotational constants (GHz): 0.790, 0.146, 0.130

29
CS(=O)(=O)CC=C=Cc1ccc(C(F)(F)F)cc1 C12H11F3O2S
C 2.939 2.889 2.504
S 2.788 1.553 1.360
O 4.087 1.267 0.824
O 1.697 1.846 0.477
C 2.310 0.174 2.397
C 2.138 -1.032 1.523
C 0.958 -1.508 1.223
C -0.236 -1.948 0.906
C -1.030 -1.434 -0.222
C -0.626 -0.308 -0.950
C -1.395 0.149 -2.005
C -2.578 -0.508 -2.344
C -3.389 0.021 -3.488
F -4.490 -0.702 -3.709
F -3.782 1.284 -3.271
F -2.686 0.031 -4.629
C -2.993 -1.619 -1.626
C -2.217 -2.077 -0.566
H 1.976 3.067 2.975
H 3.708 2.653 3.234
H 3.234 3.751 1.911
H 1.379 0.447 2.890
H 3.106 0.042 3.130
H 3.031 -1.465 1.088
H -0.676 -2.742 1.498
H 0.280 0.217 -0.675
H -1.083 1.020 -2.564
H -3.911 -2.124 -1.889
H -2.538 -2.944 -0.004

**O=[N+]([O-])C[P@H]CCO, C3H8NO3P**

Rotational constants (GHz): 2.764, 1.114, 0.959

16
O=[N+]([O-])C[P@H]CCO C3H8NO3P
O -0.341 1.447 2.919
N 0.321 1.193 1.924
O 0.764 2.025 1.144
C 0.562 -0.239 1.610
P -0.825 -1.007 0.649
C -0.899 0.079 -0.844
C -0.025 -0.471 -1.952
O 1.298 -0.578 -1.436
H 0.660 -0.752 2.562
H 1.469 -0.295 1.017
H -1.855 -0.384 1.385
H -0.615 1.105 -0.610
H -1.938 0.083 -1.177
H -0.048 0.198 -2.815
H -0.391 -1.454 -2.262
H 1.863 -0.948 -2.116

**CSc1nc(NC(=O)c2ncns2)nnc1NC(=O)c1nnn[nH]1, C9H7N11O2S2**

Rotational constants (GHz): 0.704, 0.072, 0.067

31
CSc1nc(NC(=O)c2ncns2)nnc1NC(=O)c1nnn[nH]1 C9H7N11O2S2
C 1.034 3.072 0.321
S 0.129 2.368 -1.066
C 0.074 0.713 -0.564
N 0.548 0.378 0.623
C 0.572 -0.926 0.889
N 1.041 -1.359 2.117
C 1.525 -0.613 3.159
O 1.625 0.591 3.225
C 1.954 -1.479 4.296
N 1.890 -2.789 4.308
C 2.371 -3.218 5.507
N 2.789 -2.336 6.389
S 2.593 -0.841 5.737
N 0.213 -1.921 0.080
N -0.299 -1.579 -1.097
C -0.407 -0.309 -1.421
N -0.925 -0.050 -2.700
C -2.020 0.728 -2.912
O -2.601 1.385 -2.074
C -2.470 0.725 -4.323
N -1.977 0.048 -5.333
N -2.750 0.372 -6.401
N -3.676 1.209 -6.062
N -3.513 1.440 -4.755
H 2.006 2.601 0.421
H 0.473 2.941 1.241
H 1.144 4.128 0.086
H 1.044 -2.362 2.248
H 2.411 -4.272 5.733
H -0.683 -0.702 -3.434
H -4.113 2.061 -4.238

**C#C[C@H]1CC[C@H]1N[C@H](c1cc(F)co1)[N+](=O)[O-], C11H11FN2O3**

Rotational constants (GHz): 0.783, 0.289, 0.232

28
C#C[C@H]1CC[C@H]1N[C@H](c1cc(F)co1)[N+](=O)[O-] C11H11FN2O3
C -0.508 -3.392 0.951
C 0.490 -2.873 0.517
C 1.660 -2.208 -0.040
C 1.879 -2.546 -1.542
C 1.034 -1.309 -1.911
C 1.343 -0.758 -0.494
N 0.373 -0.037 0.292
C 0.114 1.284 -0.115
C -0.804 1.965 0.834
C -1.259 1.612 2.062
C -2.104 2.692 2.446
F -2.769 2.772 3.592
C -2.108 3.610 1.452
O -1.299 3.165 0.448
N -0.561 1.348 -1.519
O -0.043 2.065 -2.357
O -1.549 0.652 -1.680
H -1.374 -3.870 1.339
H 2.511 -2.325 0.629
H 2.925 -2.419 -1.812
H 1.527 -3.517 -1.875
H 1.335 -0.712 -2.768
H -0.021 -1.566 -1.997
H 2.268 -0.181 -0.509
H -0.485 -0.567 0.402
H 1.037 1.839 -0.275
H -1.019 0.724 2.617
H -2.593 4.555 1.313

**C#C[C@H]1CC[C@@H]1N[C@@H](c1cc(F)co1)[N+](=O)[O-], C11H11FN2O3**

Rotational constants (GHz): 0.838, 0.256, 0.244

28
C#C[C@H]1CC[C@@H]1N[C@@H](c1cc(F)co1)[N+](=O)[O-] C11H11FN2O3
C 0.769 -0.792 -3.628
C 0.171 0.005 -2.947
C -0.572 0.914 -2.093
C -1.947 1.463 -2.555
C -2.416 1.370 -1.085
C -1.304 0.337 -0.857
N -0.590 0.396 0.400
C 0.480 -0.513 0.514
C 1.222 -0.370 1.788
C 2.540 -0.453 2.094
C 2.591 -0.258 3.503
F 3.697 -0.251 4.236
C 1.329 -0.076 3.956
O 0.473 -0.147 2.898
N 0.005 -2.009 0.446
O -1.123 -2.255 0.835
O 0.814 -2.815 0.026
H 1.297 -1.488 -4.231
H 0.061 1.740 -1.763
H -2.456 0.740 -3.187
H -1.952 2.437 -3.035
H -3.438 1.060 -0.889
H -2.193 2.287 -0.542
H -1.670 -0.667 -1.093
H -1.212 0.325 1.195
H 1.160 -0.450 -0.332
H 3.358 -0.635 1.421
H 0.906 0.106 4.924

**C=Cc1ccc2ccc(S(C)(=O)=O)nc2c1, C12H11NO2S**

Rotational constants (GHz): 1.278, 0.242, 0.212

27
C=Cc1ccc2ccc(S(C)(=O)=O)nc2c1 C12H11NO2S
C -0.351 2.746 -4.152
C -0.394 1.615 -3.441
C -0.128 1.481 -2.005
C 0.151 2.608 -1.180
C 0.416 2.462 0.152
C 0.418 1.176 0.751
C 0.686 0.965 2.120
C 0.659 -0.311 2.623
C 0.370 -1.353 1.721
S 0.385 -3.033 2.334
C -1.031 -3.750 1.569
O 1.553 -3.688 1.828
O 0.161 -2.957 3.749
N 0.114 -1.216 0.445
C 0.132 0.049 -0.058
C -0.139 0.229 -1.434
H -0.109 3.702 -3.710
H -0.556 2.735 -5.211
H -0.635 0.689 -3.950
H 0.153 3.597 -1.615
H 0.627 3.326 0.768
H 0.902 1.810 2.760
H 0.837 -0.537 3.663
H -0.913 -3.686 0.492
H -1.043 -4.784 1.904
H -1.920 -3.225 1.907
H -0.345 -0.652 -2.027